## Binding of pairs of molecules (computed, gas phase, best geometry found, against the relaxed molecules far apart, ±0.1 kcal/mol)

pair: binding energy (kcal/mol)
NCC(=O)NO with fluorobenzene (Fc1ccccc1): 6.0
F[C@@H]1O[C@@H]1Br with acetone (CC(C)=O): 6.5
O=C(F)CCO with acetone (CC(C)=O): 8.2